**Computed heats of reaction (gas phase, 298.15 K, ±0.5 kcal/mol)**

{"reaction": "C=C=CCC(C)(C)C + hydrogen, [H][H] -> C=CCCC(C)(C)C", "reaction_enthalpy_kcal_per_mol": -37.9}
{"reaction": "C=C=CCC(C)(C)C + 1,3-butadiene, C=CC=C -> C=C1CC=CCC1CC(C)(C)C", "reaction_enthalpy_kcal_per_mol": -48.8}
{"reaction": "C=C=CCC(C)(C)C + water, O -> C=C(O)CCC(C)(C)C", "reaction_enthalpy_kcal_per_mol": -25.2}
{"reaction": "C=C=CCC(C)(C)C + bromine, BrBr -> C=C(Br)C(Br)CC(C)(C)C", "reaction_enthalpy_kcal_per_mol": -36.8}
{"reaction": "C=C=CCC(N)=O + hydrogen, [H][H] -> CC=CCC(N)=O", "reaction_enthalpy_kcal_per_mol": -42.4}
{"reaction": "C=C=CCC(N)=O + water, O -> C=CC(O)CC(N)=O", "reaction_enthalpy_kcal_per_mol": -23.4}
{"reaction": "C=C=CCC(N)=O + hydrogen chloride, Cl -> NC(=O)CC=CCCl", "reaction_enthalpy_kcal_per_mol": -25.9}
{"reaction": "C=C=CCC(N)=O + methane, C -> allene, C=C=C + CCC(N)=O", "reaction_enthalpy_kcal_per_mol": 3.1}
{"reaction": "C=C=CCC1CCC1 + bromine, BrBr -> BrCC(Br)=CCC1CCC1", "reaction_enthalpy_kcal_per_mol": -39.1}
{"reaction": "C=C=CCC1CCC1 + bromine, BrBr -> C=C(Br)C(Br)CC1CCC1", "reaction_enthalpy_kcal_per_mol": -39.2}
{"reaction": "C=C=CCC1CCC1 + hydrogen, [H][H] -> C=C=CCCCCC", "reaction_enthalpy_kcal_per_mol": -33.6}
{"reaction": "C=C=CCC1CCC1 + chlorine, ClCl -> C=C=CCC1(Cl)CCC1 + hydrogen chloride, Cl", "reaction_enthalpy_kcal_per_mol": -34.2}